**Calculated conformers of C[S@](=O)[C@H]1O[C@@H]1[N+](=O)[O-] (isolated molecules, atoms numbered as in the SMILES, hydrogens last, ±0.4 kJ/mol)**

conformer,shape,relative energy (kJ/mol)
1,C1-S2-C4-O5 61°; O5-C6-N7-O8 -30°,0.0
2,C1-S2-C4-O5 -159°; O5-C6-N7-O8 -26°,11.9